Geometry, calculated (gas phase, Å, at the energy minimum)

COCC[C@@](O)(OC)C(=O)OC, C7H14O5:

26
C7H14O5
C -0.45 3.80 -0.62
O -0.22 2.62 0.12
C 1.03 2.03 -0.21
C 1.16 0.71 0.53
C 0.08 -0.29 0.13
O -1.19 0.11 0.52
O 0.18 -0.43 -1.28
C -0.71 -1.37 -1.84
C 0.39 -1.66 0.77
O 1.51 -2.09 0.88
O -0.71 -2.32 1.14
C -0.45 -3.61 1.70
H 0.33 4.54 -0.41
H -1.41 4.20 -0.31
H -0.46 3.59 -1.69
H 1.09 1.86 -1.29
H 1.84 2.70 0.09
H 1.09 0.88 1.60
H 2.13 0.27 0.31
H -1.23 1.06 0.38
H -0.66 -1.23 -2.92
H -0.40 -2.39 -1.61
H -1.73 -1.21 -1.49
H -1.42 -4.01 1.97
H 0.04 -4.24 0.96
H 0.19 -3.52 2.58

Rotational constants (GHz): 1.836, 0.516, 0.496

CC(C)(C)C/C(=N/O)Oc1ccccc1, C12H17NO2:

32
C12H17NO2
C -0.78 -1.71 2.51
C -0.17 -0.41 2.00
C 1.25 -0.68 1.51
C -0.15 0.62 3.13
C -1.07 0.09 0.85
C -0.66 1.39 0.23
N -1.25 2.48 0.55
O -0.76 3.62 -0.07
O 0.43 1.42 -0.62
C 0.40 0.58 -1.72
C 1.60 -0.01 -2.10
C 1.62 -0.82 -3.22
C 0.46 -1.05 -3.95
C -0.73 -0.45 -3.56
C -0.77 0.38 -2.44
H -0.82 -2.46 1.72
H -1.80 -1.55 2.87
H -0.19 -2.11 3.33
H 1.83 -1.13 2.32
H 1.75 0.23 1.20
H 1.25 -1.38 0.67
H 0.28 1.56 2.80
H 0.45 0.24 3.96
H -1.15 0.82 3.50
H -2.09 0.24 1.23
H -1.12 -0.68 0.07
H -0.01 3.33 -0.62
H 2.49 0.17 -1.51
H 2.55 -1.29 -3.52
H 0.48 -1.69 -4.82
H -1.63 -0.61 -4.13
H -1.68 0.86 -2.13

Rotational constants (GHz): 0.848, 0.425, 0.340

CC(C)(C)C/C(=N\O)Oc1ccccc1, C12H17NO2:

32
C12H17NO2
C 2.17 -3.11 0.53
C 1.15 -1.99 0.67
C -0.21 -2.48 0.16
C 1.02 -1.60 2.15
C 1.66 -0.79 -0.16
C 0.77 0.41 -0.15
N 0.85 1.45 0.58
O 1.94 1.35 1.47
O -0.21 0.35 -1.09
C -1.11 1.41 -1.15
C -0.95 2.35 -2.15
C -1.89 3.37 -2.27
C -2.98 3.43 -1.40
C -3.12 2.47 -0.40
C -2.19 1.45 -0.27
H 3.15 -2.79 0.89
H 2.27 -3.41 -0.51
H 1.87 -3.98 1.11
H -0.51 -3.37 0.71
H -0.98 -1.72 0.28
H -0.15 -2.73 -0.90
H 0.31 -0.79 2.28
H 0.68 -2.46 2.73
H 1.98 -1.27 2.55
H 2.63 -0.49 0.22
H 1.77 -1.11 -1.20
H 1.90 2.21 1.91
H -0.10 2.28 -2.81
H -1.78 4.11 -3.05
H -3.70 4.22 -1.50
H -3.96 2.51 0.27
H -2.28 0.70 0.50

Rotational constants (GHz): 1.265, 0.321, 0.303

Fc1cccc(/C=C\c2ccncc2)c1, C13H10FN:

25
C13H10FN
F -1.40 -4.33 -1.42
C -1.40 -3.02 -1.13
C -2.44 -2.49 -0.39
C -2.42 -1.13 -0.10
C -1.37 -0.33 -0.55
C -0.32 -0.88 -1.28
C 0.79 -0.05 -1.79
C 1.44 0.93 -1.15
C 1.27 1.36 0.24
C 1.11 0.46 1.30
C 0.99 0.95 2.59
N 1.03 2.25 2.91
C 1.20 3.10 1.90
C 1.34 2.72 0.57
C -0.35 -2.24 -1.59
H -3.24 -3.14 -0.05
H -3.23 -0.69 0.46
H -1.38 0.73 -0.33
H 1.10 -0.27 -2.81
H 2.18 1.48 -1.72
H 1.07 -0.60 1.12
H 0.86 0.27 3.42
H 1.24 4.15 2.17
H 1.48 3.46 -0.20
H 0.44 -2.70 -2.17

Rotational constants (GHz): 1.416, 0.320, 0.290

CO[C@@H]1CSC[C@@H]2CC[C@H](NN)O[C@@H]21, C9H18N2O2S:

32
C9H18N2O2S
C -3.31 -0.37 -1.88
O -2.30 -0.01 -0.96
C -1.00 -0.35 -1.40
C -0.73 -1.84 -1.33
S 0.90 -2.23 -2.01
C 1.87 -1.18 -0.90
C 1.44 0.28 -0.94
C 2.28 1.15 -0.00
C 1.97 0.87 1.47
C 0.48 0.92 1.71
N 0.16 0.55 3.06
N -1.24 0.48 3.32
O -0.19 0.03 0.81
C -0.03 0.44 -0.54
H -4.23 0.08 -1.52
H -3.08 0.03 -2.88
H -3.44 -1.45 -1.95
H -0.86 -0.02 -2.44
H -0.81 -2.19 -0.30
H -1.44 -2.40 -1.94
H 2.91 -1.27 -1.24
H 1.80 -1.58 0.11
H 1.56 0.65 -1.97
H 3.35 0.99 -0.20
H 2.08 2.20 -0.22
H 2.34 -0.11 1.77
H 2.46 1.61 2.11
H 0.09 1.93 1.54
H 0.54 -0.36 3.26
H -1.73 0.23 2.47
H -1.54 1.41 3.60
H -0.31 1.50 -0.63

Rotational constants (GHz): 0.749, 0.518, 0.366

COCNS(=O)(=O)c1cccc(C(N)=O)c1, C9H12N2O4S:

28
C9H12N2O4S
C -1.25 1.23 2.32
O -1.62 0.13 1.51
C -2.71 0.43 0.68
N -2.88 -0.61 -0.30
S -1.99 -0.61 -1.68
O -2.40 -1.77 -2.39
O -2.11 0.70 -2.22
C -0.30 -0.82 -1.20
C 0.26 -2.09 -1.23
C 1.58 -2.25 -0.80
C 2.30 -1.15 -0.35
C 1.73 0.12 -0.34
C 2.44 1.34 0.17
N 3.80 1.29 0.14
O 1.83 2.29 0.60
C 0.41 0.28 -0.77
H -2.10 1.57 2.93
H -0.89 2.06 1.71
H -0.45 0.90 2.97
H -3.62 0.51 1.27
H -2.55 1.37 0.14
H -3.01 -1.54 0.07
H -0.32 -2.93 -1.58
H 2.03 -3.23 -0.80
H 3.31 -1.29 0.01
H 4.27 0.65 -0.47
H 4.27 2.14 0.37
H -0.03 1.27 -0.76

Rotational constants (GHz): 0.700, 0.375, 0.296